Computed positions (Å) and forces (eV/Å, ±0.009), distorted molecules. Atoms in the order of the SMILES, hydrogens last

C=CC(C=C)S/C=C/c1ccc(F)cc1:

Energy above the relaxed shape: 1.392 eV

atom x y z Fx Fy Fz
C1 -1.772 -2.506 1.155 2.000 -1.066 0.175
C2 -1.046 -2.855 0.067 -0.476 0.023 0.722
C3 -1.243 -2.183 -1.242 3.110 -2.602 -1.585
C4 -1.551 -3.140 -2.404 -0.028 -0.118 1.841
C5 -1.797 -4.446 -2.211 -0.319 -0.280 -0.583
S6 0.450 -1.385 -1.766 -1.560 -0.479 0.983
C7 0.464 -0.159 -0.513 0.955 0.821 -2.674
C8 1.026 1.023 -0.800 0.195 0.955 2.334
C9 1.250 2.102 0.209 -1.169 -1.759 1.675
C10 0.946 1.977 1.587 -0.408 0.370 0.109
C11 1.027 3.009 2.527 2.142 1.786 -4.345
C12 1.583 4.235 2.064 -0.695 -0.496 -2.632
F13 1.669 5.280 2.903 0.174 -0.219 -0.127
C14 1.878 4.441 0.621 -0.190 -0.583 4.632
C15 1.705 3.312 -0.177 0.310 2.270 1.963
H16 -1.434 -3.016 2.083 -0.892 0.593 -0.471
H17 -2.470 -1.690 1.169 -0.257 0.017 0.037
H18 -0.286 -3.660 0.175 -0.607 0.728 -0.344
H19 -1.933 -1.430 -1.173 -1.646 2.014 0.045
H20 -1.572 -2.717 -3.396 -0.040 0.032 -0.069
H21 -1.827 -5.034 -1.267 0.140 0.972 -0.709
H22 -2.058 -4.992 -3.118 0.149 -0.179 0.327
H23 -0.021 -0.311 0.388 -0.666 -0.697 1.704
H24 1.414 1.302 -1.737 0.345 -0.221 -1.269
H25 0.518 1.091 1.984 -0.191 -0.957 -0.001
H26 0.732 2.918 3.487 -0.835 -0.442 2.894
H27 2.327 5.422 0.396 -0.440 -0.831 -0.479
H28 1.940 3.473 -1.127 0.897 0.347 -4.154

CO[C@H]1C(=O)NC(=O)[C@@H]1CO:

Energy above the relaxed shape: 0.486 eV

atom x y z Fx Fy Fz
C1 -0.792 -2.444 1.302 -0.733 0.609 -4.074
O2 -0.393 -1.119 1.393 0.240 2.340 -0.646
C3 -0.378 -0.391 0.135 2.933 -1.947 1.150
C4 -1.681 0.040 -0.370 -3.056 0.244 -0.882
O5 -2.733 -0.608 -0.458 2.102 1.324 0.185
N6 -1.513 1.379 -0.780 -0.747 -1.094 0.201
C7 -0.284 1.921 -0.466 -0.505 1.835 -0.965
O8 0.035 3.054 -0.792 0.044 -1.140 0.515
C9 0.481 0.901 0.298 0.426 -1.148 -0.810
C10 1.937 0.797 -0.222 -1.266 -0.058 1.406
O11 1.881 0.300 -1.526 0.935 0.098 -0.717
H12 -0.134 -2.964 0.589 -0.079 -0.182 0.201
H13 -0.718 -2.845 2.221 0.196 -1.391 3.073
H14 -1.814 -2.501 0.902 0.190 -0.213 0.295
H15 0.133 -1.063 -0.620 -0.687 0.698 0.447
H16 -2.259 1.901 -1.224 0.246 -0.066 0.060
H17 0.448 1.163 1.335 0.174 0.236 0.721
H18 2.465 0.141 0.471 0.213 -0.210 -0.139
H19 2.378 1.782 -0.156 0.109 0.318 -0.156
H20 2.739 0.501 -1.940 -0.733 -0.253 0.135

Cc1ccc(NC(=S)NCN)cc1:

Energy above the relaxed shape: 5.626 eV

atom x y z Fx Fy Fz
C1 1.406 3.939 -1.101 0.858 0.742 2.506
C2 1.249 2.464 -0.889 -1.473 -1.334 -0.123
C3 1.020 1.693 -2.143 0.722 -3.941 8.254
C4 0.906 0.287 -1.781 -1.320 0.821 -4.207
C5 0.808 -0.268 -0.516 -0.466 -7.162 -6.398
N6 0.697 -1.798 -0.357 1.753 10.505 -1.465
C7 -0.124 -2.264 0.406 -8.059 -5.566 6.640
S8 -0.166 -3.978 0.565 0.096 0.323 -0.002
N9 -1.151 -1.541 1.126 2.950 -7.049 -1.565
C10 -2.083 -2.223 2.089 -2.841 6.384 -3.719
N11 -3.163 -2.824 1.374 -0.168 -0.330 -0.710
C12 1.129 0.317 0.519 1.076 11.151 8.909
C13 1.166 1.841 0.481 1.569 0.621 -5.003
H14 1.082 4.262 -2.054 -0.855 0.201 -0.879
H15 0.865 4.529 -0.259 1.186 -0.749 -1.510
H16 2.505 4.167 -1.146 -0.851 0.085 0.590
H17 1.053 2.014 -3.102 0.076 1.131 -2.607
H18 0.699 -0.439 -2.619 0.333 0.818 0.844
H19 1.116 -2.299 -0.989 2.894 -3.659 -3.908
H20 -0.968 -0.658 1.013 0.072 6.248 0.275
H21 -1.598 -2.860 2.653 2.408 -3.030 2.894
H22 -2.480 -1.278 2.606 0.478 -1.676 0.011
H23 -2.734 -3.705 0.940 -1.207 1.983 -0.026
H24 -3.577 -2.066 0.728 1.042 -2.387 0.953
H25 1.048 0.243 1.577 0.219 -2.274 0.596
H26 1.414 2.640 1.248 -0.490 -1.856 -0.351